Computed conformers (gas phase, atoms numbered as in the SMILES, hydrogens last, from a machine-learned potential, ±0.1 kcal/mol)

C[Si](C)(C)c1cccc(O)c1

| conformer | shape | relative energy (kcal/mol) |
| --- | --- | --- |
| 1 | C1-Si2-C5-C6 180°; C8-C9-O10-H24 -180° | 0.00 |
| 2 | C1-Si2-C5-C6 60°; C8-C9-O10-H24 0° | 0.11 |
| 3 | C1-Si2-C5-C6 0°; C8-C9-O10-H24 1° | 0.13 |

CC(C)(C)[C@@H]1C[C@H](Br)CCC1=O

| conformer | shape | relative energy (kcal/mol) |
| --- | --- | --- |
| 1 | C1-C2-C5-C6 61° | 0.00 |
| 2 | C1-C2-C5-C6 73° | 2.89 |
| 3 | C1-C2-C5-C6 59° | 6.30 |

C[Si](C)(C)CC(=O)NC[N+](=O)[O-]

| conformer | shape | relative energy (kcal/mol) |
| --- | --- | --- |
| 1 | C1-Si2-C5-C6 -168°; Si2-C5-C6-O7 91°; C5-C6-N8-C9 169°; C6-N8-C9-N10 -76°; N8-C9-N10-O11 -8° | 0.00 |
| 2 | C1-Si2-C5-C6 -170°; Si2-C5-C6-O7 -72°; C5-C6-N8-C9 173°; C6-N8-C9-N10 -77°; N8-C9-N10-O11 173° | 1.27 |
| 3 | C1-Si2-C5-C6 -180°; Si2-C5-C6-O7 79°; C5-C6-N8-C9 -172°; C6-N8-C9-N10 80°; N8-C9-N10-O11 -173° | 1.29 |